Calculated enthalpies of isomers (gas phase, 298.15 K)

C7H12O2S (±0.2 kcal/mol):

isomer: enthalpy above the lowest of these (kcal/mol)
C1CO[C@H]2CSCO[C@H]2C1: 2.4
C1CO[C@H]2CSCO[C@@H]2C1: 0.0

C16H24N4O3 (±1 kcal/mol):

COC(=O)C#Cn1cnc(O[C@H](C)CC[C@@H]2CCCNCC2)n1: 57.2
C[C@H](Oc1ncn(/C=C/[C@@H]2C[C@@H]3CCC[C@@H]3[C@@H]2CO)n1)C(N)=O: 0.6
O=C(O)[C@H]1C[C@H]2C[C@@H](O)C[C@@H](CNc3cccnn3)C[C@@H]2CN1: 0.0

C4H6F2O (±0.17 kcal/mol):

F/C=C/OCCF: 0.8
F/C=C\OCCF: 0.0

C5H8N2 (±0.17 kcal/mol):

CN(C)/C=C\C#N: 1.4
CN(C)/C=C/C#N: 0.0

C13H14N2 (±0.7 kcal/mol):

CC#CC[C@](N)(C#N)Cc1ccccc1: 47.7
N#Cc1ccc([C@H]2C[C@@H]2/C=C/CN)cc1: 46.7
C=CCc1cc(-c2ccc(C)cc2)n[nH]1: 26.6
CN(C)c1cccc(-c2ccccc2)n1: 11.3
NCNc1cccc(-c2ccccc2)c1: 8.1
Nc1cccc(NCc2ccccc2)c1: 8.0
CC(C)c1cnc(-c2ccccc2)nc1: 4.4
c1ncc2ccc3c(c2n1)CCCCC3: 0.0

C9H7F3O3 (±0.7 kcal/mol):

O=C(OCO)c1cccc(C(F)F)c1F: 19.4
O=C(COC(F)(F)F)Oc1ccccc1: 15.0
O=C(O)Cc1cccc(OC(F)(F)F)c1: 0.0